## Computed interaction energies of O/C=C/CCl and CSC, H···S (isolated molecules, molecules kept rigid in the shapes that they have in contact, zero with the same shapes far apart, ±0.4 kJ/mol)

distance (Å): interaction energy (kJ/mol)
1.84: -12
2.04: -28
2.24: -31
2.44: -30
2.64: -26
2.94: -20
3.24: -14
3.74: -9
4.24: -5
5.24: -2
6.24: -1
8.24: 0